# Computed electron affinities of radicals (isolated molecules, 298.15 K, from a machine-learned potential, ±0.6 kcal/mol)

radical	anion	electron affinity (kcal/mol)
[NH]CCCOC=O	[NH-]CCCOC=O	27.7
CC(=O)[C]1C(F)CCN1CC(=O)c1ccc2cccnc2n1	CC(=O)[C-]1C(F)CCN1CC(=O)c1ccc2cccnc2n1	38.6
CC(=O)C1C(F)CCN1[CH]C(=O)c1ccc2cccnc2n1	CC(=O)C1C(F)CCN1[CH-]C(=O)c1ccc2cccnc2n1	42.3
C=CC1CC1CC[O]	C=CC1CC1CC[O-]	43.6
CCOC(=O)[CH]Cl	CCOC(=O)[CH-]Cl	43.8
[CH2]C(=O)NCCc1cccc(C#N)c1	[CH2-]C(=O)NCCc1cccc(C#N)c1	45.7
CSC1CCCC[C]1S(C)(=O)=O	CSC1CCCC[C-]1S(C)(=O)=O	46.8
O=C(CC(=O)[C]1Cc2ccccc2CN1)NC(F)F	O=C(CC(=O)[C-]1Cc2ccccc2CN1)NC(F)F	47.4
CC(C)[CH]C(=O)OCOc1ccccc1	CC(C)[CH-]C(=O)OCOc1ccccc1	47.8
O=C[CH]NC(=O)OC[N+](=O)[O-]	O=C[CH-]NC(=O)OC[N+](=O)[O-]	51.3
[CH2]S(=O)(=O)C1CCCCC1SC	[CH2-]S(=O)(=O)C1CCCCC1SC	53.8
COC(=O)[CH]c1ccncc1	COC(=O)[CH-]c1ccncc1	55.9
[CH2]C(=O)C1C(F)CCN1CC(=O)c1ccc2cccnc2n1	[CH2-]C(=O)C1C(F)CCN1CC(=O)c1ccc2cccnc2n1	56.9
CC(=O)[N]CCc1cccc(C#N)c1	CC(=O)[N-]CCc1cccc(C#N)c1	72.0
O=C([CH]C(=O)C1Cc2ccccc2CN1)NC(F)F	O=C([CH-]C(=O)C1Cc2ccccc2CN1)NC(F)F	80.7
NCC[N]S(=O)(=O)c1cccc([N+](=O)[O-])c1	NCC[N-]S(=O)(=O)c1cccc([N+](=O)[O-])c1	84.6
O=CC[N]C(=O)OC[N+](=O)[O-]	O=CC[N-]C(=O)OC[N+](=O)[O-]	86.9
O=C(CC(=O)C1Cc2ccccc2CN1)[N]C(F)F	O=C(CC(=O)C1Cc2ccccc2CN1)[N-]C(F)F	91.2